## Acidities of O=CC1CCCC1Cc1ccccc1 (calculated, gas phase, 298.15 K, ±2 kJ/mol)

| ion formed | atom | deprotonation enthalpy (kJ/mol) |
| --- | --- | --- |
| O=C[C-]1CCCC1Cc1ccccc1 | C | 1513.6 |